Geometry of C=C(C)[C@@H]1CCC=C[C@H]1C1CC1, C12H18 (computed, gas phase, Å, at the energy minimum):

Rotational constants (GHz): 1.075, 0.911, 0.571

30
C12H18
H 2.642 2.566 -1.194
C 1.300 1.262 -2.215
H -0.523 0.483 -2.887
H -2.464 -1.009 0.724
C 1.568 1.385 0.260
C 0.327 -0.263 1.706
C -2.384 -1.335 -1.473
H -2.900 -0.404 -1.665
C -0.992 -1.245 -0.913
H -2.610 -2.130 -2.166
H -0.301 -2.015 -1.235
H -0.017 1.689 2.539
H 0.879 2.219 0.420
H 1.589 1.572 -3.212
C -0.360 0.113 -0.715
H -2.162 -2.736 0.247
C 0.129 0.648 -2.036
H -1.450 0.949 1.854
H -0.822 0.375 3.401
H 1.466 -0.730 -0.012
H 2.303 1.411 1.067
H 1.336 -2.113 1.794
C 0.706 -1.395 2.303
C -0.538 0.739 2.415
H -1.144 0.785 -0.342
H 3.114 0.885 -1.159
C 0.787 0.068 0.309
H 0.392 -1.633 3.311
C 2.250 1.553 -1.090
C -2.120 -1.695 -0.035